## Conformers (calculated, gas phase, atoms numbered as in the SMILES, hydrogens last, ±0.1 kcal/mol)

### CCN1CCCCC1

conformer: shape, ΔE (kcal/mol)
1: C1-C2-N3-C4 -69°; C2 on N3 equatorial, 0.00
2: C1-C2-N3-C4 64°; C2 on N3 equatorial, 1.11
3: C1-C2-N3-C4 -172°, 6.07
4: C1-C2-N3-C4 -63°, 7.82

### COC(C)(OC)c1ccncc1

1: C1-O2-C3-C4 -56°; O2-C3-O5-C6 55°; O2-C3-C7-C8 18°, 0.00
2: C1-O2-C3-C4 -177°; O2-C3-O5-C6 -162°; O2-C3-C7-C8 -109°, 3.92
3: C1-O2-C3-C4 59°; O2-C3-O5-C6 -63°; O2-C3-C7-C8 -51°, 4.87
4: C1-O2-C3-C4 -167°; O2-C3-O5-C6 84°; O2-C3-C7-C8 17°, 5.26
5: C1-O2-C3-C4 178°; O2-C3-O5-C6 69°; O2-C3-C7-C8 28°, 5.29

### CN(C)C=C=CC(=O)O

1: C1-N2-C4-C5 140°; C5-C6-C7-O8 178°; C6-C7-O9-H18 180°, 0.00
2: C1-N2-C4-C5 142°; C5-C6-C7-O8 -180°; C6-C7-O9-H18 -180°, 0.06
3: C1-N2-C4-C5 -8°; C5-C6-C7-O8 178°; C6-C7-O9-H18 -1°, 1.46
4: C1-N2-C4-C5 145°; C5-C6-C7-O8 178°; C6-C7-O9-H18 -1°, 1.47

### NNC(F)(F)c1cc(CN[C@]2(Br)NCC[C@H]3[C@@H](S)[C@@H](F)[C@@H]32)cnn1

1: H25-N1-N2-C3 82°; N1-N2-C3-F4 -69°; N2-C3-C6-C7 143°; C7-C8-C9-N10 107°; C8-C9-N10-C11 -178°, 0.00
2: H25-N1-N2-C3 94°; N1-N2-C3-F4 73°; N2-C3-C6-C7 147°; C7-C8-C9-N10 -42°; C8-C9-N10-C11 174°, 1.01
3: H25-N1-N2-C3 -30°; N1-N2-C3-F4 55°; N2-C3-C6-C7 -100°; C7-C8-C9-N10 12°; C8-C9-N10-C11 -144°, 1.13
4: H25-N1-N2-C3 75°; N1-N2-C3-F4 178°; N2-C3-C6-C7 -164°; C7-C8-C9-N10 -133°; C8-C9-N10-C11 91°, 2.17